## Electron affinities of radicals (computed, gas phase, 298.15 K, from a machine-learned potential, ±0.5 kcal/mol)

radical	anion	electron affinity (kcal/mol)
CCOC(=O)[C](N)F	CCOC(=O)[C-](N)F	26.3
[CH2]S(=O)C=CC=CO	[CH2-]S(=O)C=CC=CO	46.6
[O]c1csc(Br)n1	[O-]c1csc(Br)n1	58.3
CS(=O)C=CC=C[O]	CS(=O)C=CC=C[O-]	60.8
C=CCOC(=O)[N]C	C=CCOC(=O)[N-]C	62.1